# Bond strengths (computed, gas phase, 298.15 K, from a machine-learned potential, ±2 kJ/mol)

## C=Cc1cccc(SC)c1

{"bond": "C-C", "radicals_formed": "[CH]=C + CSc1c[c]ccc1", "bond_dissociation_enthalpy_kj_per_mol": 484}
{"bond": "C-S", "radicals_formed": "C=Cc1c[c]ccc1 + C[S]", "bond_dissociation_enthalpy_kj_per_mol": 361}
{"bond": "C-S", "radicals_formed": "C=Cc1cccc([S])c1 + [CH3]", "bond_dissociation_enthalpy_kj_per_mol": 281}
{"bond": "C-H", "radicals_formed": "[CH]=Cc1cccc(SC)c1 + [H]", "bond_dissociation_enthalpy_kj_per_mol": 463}
{"bond": "C-H", "radicals_formed": "C=[C]c1cccc(SC)c1 + [H]", "bond_dissociation_enthalpy_kj_per_mol": 431}
{"bond": "C-H", "radicals_formed": "C=Cc1[c]ccc(SC)c1 + [H]", "bond_dissociation_enthalpy_kj_per_mol": 472}
{"bond": "C-H", "radicals_formed": "C=Cc1c[c]cc(SC)c1 + [H]", "bond_dissociation_enthalpy_kj_per_mol": 471}
{"bond": "C-H", "radicals_formed": "C=Cc1cc[c]c(SC)c1 + [H]", "bond_dissociation_enthalpy_kj_per_mol": 471}
{"bond": "C-H", "radicals_formed": "[CH2]Sc1cccc(C=C)c1 + [H]", "bond_dissociation_enthalpy_kj_per_mol": 393}
{"bond": "C-H", "radicals_formed": "C=Cc1[c]c(SC)ccc1 + [H]", "bond_dissociation_enthalpy_kj_per_mol": 470}

## C=Cc1cccc([SiH3])c1

{"bond": "C-C", "radicals_formed": "[CH]=C + [SiH3]c1c[c]ccc1", "bond_dissociation_enthalpy_kj_per_mol": 484}
{"bond": "C-Si", "radicals_formed": "C=Cc1c[c]ccc1 + [SiH3]", "bond_dissociation_enthalpy_kj_per_mol": 409}
{"bond": "C-H", "radicals_formed": "[CH]=Cc1cccc([SiH3])c1 + [H]", "bond_dissociation_enthalpy_kj_per_mol": 464}
{"bond": "C-H", "radicals_formed": "C=[C]c1cccc([SiH3])c1 + [H]", "bond_dissociation_enthalpy_kj_per_mol": 432}
{"bond": "C-H", "radicals_formed": "C=Cc1[c]ccc([SiH3])c1 + [H]", "bond_dissociation_enthalpy_kj_per_mol": 469}
{"bond": "C-H", "radicals_formed": "C=Cc1c[c]cc([SiH3])c1 + [H]", "bond_dissociation_enthalpy_kj_per_mol": 470}
{"bond": "C-H", "radicals_formed": "C=Cc1cc[c]c([SiH3])c1 + [H]", "bond_dissociation_enthalpy_kj_per_mol": 467}
{"bond": "Si-H", "radicals_formed": "C=Cc1cccc([SiH2])c1 + [H]", "bond_dissociation_enthalpy_kj_per_mol": 377}
{"bond": "C-H", "radicals_formed": "C=Cc1[c]c([SiH3])ccc1 + [H]", "bond_dissociation_enthalpy_kj_per_mol": 463}

## CC#Cc1cccc(-c2ccc(C#N)cc2)c1

{"bond": "C-C", "radicals_formed": "[CH3] + [C]#Cc1cccc(-c2ccc(C#N)cc2)c1", "bond_dissociation_enthalpy_kj_per_mol": 519}
{"bond": "C-C", "radicals_formed": "[C]#CC + N#Cc1ccc(-c2c[c]ccc2)cc1", "bond_dissociation_enthalpy_kj_per_mol": 584}
{"bond": "C-C", "radicals_formed": "CC#Cc1c[c]ccc1 + N#Cc1cc[c]cc1", "bond_dissociation_enthalpy_kj_per_mol": 497}
{"bond": "C-C", "radicals_formed": "CC#Cc1cccc(-c2cc[c]cc2)c1 + [C]#N", "bond_dissociation_enthalpy_kj_per_mol": 561}
{"bond": "C-H", "radicals_formed": "[CH2]C#Cc1cccc(-c2ccc(C#N)cc2)c1 + [H]", "bond_dissociation_enthalpy_kj_per_mol": 370}
{"bond": "C-H", "radicals_formed": "CC#Cc1[c]ccc(-c2ccc(C#N)cc2)c1 + [H]", "bond_dissociation_enthalpy_kj_per_mol": 478}
{"bond": "C-H", "radicals_formed": "CC#Cc1c[c]cc(-c2ccc(C#N)cc2)c1 + [H]", "bond_dissociation_enthalpy_kj_per_mol": 473}
{"bond": "C-H", "radicals_formed": "CC#Cc1cc[c]c(-c2ccc(C#N)cc2)c1 + [H]", "bond_dissociation_enthalpy_kj_per_mol": 472}
{"bond": "C-H", "radicals_formed": "CC#Cc1cccc(-c2[c]cc(C#N)cc2)c1 + [H]", "bond_dissociation_enthalpy_kj_per_mol": 473}
{"bond": "C-H", "radicals_formed": "CC#Cc1cccc(-c2c[c]c(C#N)cc2)c1 + [H]", "bond_dissociation_enthalpy_kj_per_mol": 479}
{"bond": "C-H", "radicals_formed": "CC#Cc1[c]c(-c2ccc(C#N)cc2)ccc1 + [H]", "bond_dissociation_enthalpy_kj_per_mol": 476}